Bond strengths of C=C(C)CCN, calculated (isolated molecules, 298.15 K, machine-learned potential, ±0.4 kcal/mol):

{"bond": "C-C", "radicals_formed": "[CH2]C(=C)C + [CH2]N", "bond_dissociation_enthalpy_kcal_per_mol": 69.4}
{"bond": "C-N", "radicals_formed": "[CH2]CC(=C)C + [NH2]", "bond_dissociation_enthalpy_kcal_per_mol": 86.1}
{"bond": "C-H", "radicals_formed": "C=C(C)[CH]CN + [H]", "bond_dissociation_enthalpy_kcal_per_mol": 88.0}
{"bond": "C-H", "radicals_formed": "[CH2]C(=C)CCN + [H]", "bond_dissociation_enthalpy_kcal_per_mol": 88.4}
{"bond": "C-H", "radicals_formed": "C=C(C)C[CH]N + [H]", "bond_dissociation_enthalpy_kcal_per_mol": 91.1}
{"bond": "C-C", "radicals_formed": "C=[C]CCN + [CH3]", "bond_dissociation_enthalpy_kcal_per_mol": 98.9}
{"bond": "C-C", "radicals_formed": "C=[C]C + [CH2]CN", "bond_dissociation_enthalpy_kcal_per_mol": 98.9}
{"bond": "N-H", "radicals_formed": "C=C(C)CC[NH] + [H]", "bond_dissociation_enthalpy_kcal_per_mol": 100.3}
{"bond": "C-H", "radicals_formed": "[CH]=C(C)CCN + [H]", "bond_dissociation_enthalpy_kcal_per_mol": 111.9}